Enthalpies of isomers (computed, isolated molecules, 298.15 K):

C7H16NPS (±1.9 kJ/mol):

isomer,ΔH relative to the lowest isomer listed (kJ/mol)
CP(C)[C@H]1CCCSNC1,0
CSCN(C)/C=C/P(C)C,27
CN(C)[C@]1(CP(C)C)CS1,33

C7H14O4S (±0.9 kJ/mol):

isomer,ΔH relative to the lowest isomer listed (kJ/mol)
CC(=O)O[C@H](CCCO)[S@](C)=O,0
CC(=O)O[C@H](CCCO)[S@@](C)=O,5

C12H23N (±1 kJ/mol):

isomer,ΔH relative to the lowest isomer listed (kJ/mol)
CC[C@]12CCCN[C@@H]1[C@@H](C)CCC2,0
CC[C@]12CCCN[C@H]1[C@H](C)CCC2,6
CC[C@]12CCCN[C@H]1[C@@H](C)CCC2,7
CC[C@]12CCCN[C@@H]1[C@H](C)CCC2,20